**Conformers, calculated (gas phase, atoms numbered as in the SMILES, hydrogens last, ±0.1 kcal/mol)**

C#CCCCCO:

conformer,shape,ΔE (kcal/mol)
1,C2-C3-C4-C5 -79°; C3-C4-C5-C6 58°; C4-C5-C6-O7 56°; C5-C6-O7-H17 -84°,0.00
2,C2-C3-C4-C5 -56°; C3-C4-C5-C6 -56°; C4-C5-C6-O7 -55°; C5-C6-O7-H17 -178°,0.21
3,C2-C3-C4-C5 -63°; C3-C4-C5-C6 179°; C4-C5-C6-O7 62°; C5-C6-O7-H17 180°,0.25
4,C2-C3-C4-C5 63°; C3-C4-C5-C6 179°; C4-C5-C6-O7 -60°; C5-C6-O7-H17 -67°,0.55
5,C2-C3-C4-C5 179°; C3-C4-C5-C6 180°; C4-C5-C6-O7 -64°; C5-C6-O7-H17 -180°,0.71

C#CCCCCS(C)(=O)=O:

conformer,shape,ΔE (kcal/mol)
1,C2-C3-C4-C5 52°; C3-C4-C5-C6 52°; C4-C5-C6-S7 63°; C5-C6-S7-C8 167°,0.00
2,C2-C3-C4-C5 53°; C3-C4-C5-C6 59°; C4-C5-C6-S7 172°; C5-C6-S7-C8 66°,0.53
3,C2-C3-C4-C5 63°; C3-C4-C5-C6 -178°; C4-C5-C6-S7 -173°; C5-C6-S7-C8 -65°,0.59
4,C2-C3-C4-C5 63°; C3-C4-C5-C6 -173°; C4-C5-C6-S7 -69°; C5-C6-S7-C8 -170°,0.85
5,C2-C3-C4-C5 64°; C3-C4-C5-C6 -179°; C4-C5-C6-S7 -176°; C5-C6-S7-C8 180°,0.99